Acidities of C=Cc1cc(C2CC2)[nH]n1, calculated (gas phase, 298.15 K, machine-learned potential, ±0.5 kcal/mol)

ion formed: atom, deprotonation enthalpy (kcal/mol)
C=Cc1cc(C2CC2)[n-]n1: N, 348.8